Computed bond dissociation enthalpies (isolated molecules, 298.15 K, ±1.9 kJ/mol)

CO[SiH2]CN:

| bond | radicals formed | bond dissociation enthalpy (kJ/mol) |
| --- | --- | --- |
| O-Si | C[O] + NC[SiH2] | 483 |
| C-H | [CH2]O[SiH2]CN + [H] | 404 |
| N-H | CO[SiH2]C[NH] + [H] | 400 |
| Si-H | CO[SiH]CN + [H] | 392 |
| C-O | [CH3] + NC[SiH2][O] | 374 |
| C-H | CO[SiH2][CH]N + [H] | 357 |
| C-N | [CH2][SiH2]OC + [NH2] | 337 |
| C-Si | CO[SiH2] + [CH2]N | 332 |

NCCCCCS:

| bond | radicals formed | bond dissociation enthalpy (kJ/mol) |
| --- | --- | --- |
| N-H | [NH]CCCCCS + [H] | 416 |
| C-H | NC[CH]CCCS + [H] | 415 |
| C-H | NCC[CH]CCS + [H] | 414 |
| C-H | NCCC[CH]CS + [H] | 409 |
| C-H | NCCCC[CH]S + [H] | 393 |
| C-H | N[CH]CCCCS + [H] | 385 |
| C-C | [CH2]CN + [CH2]CCS | 372 |
| C-C | [CH2]CCN + [CH2]CS | 368 |
| S-H | NCCCCC[S] + [H] | 363 |
| C-N | [NH2] + [CH2]CCCCS | 357 |
| C-C | [CH2]CCCN + [CH2]S | 348 |
| C-C | [CH2]N + [CH2]CCCS | 341 |
| C-S | [CH2]CCCCN + [SH] | 312 |

Cc1ccc(CN)nn1:

| bond | radicals formed | bond dissociation enthalpy (kJ/mol) |
| --- | --- | --- |
| C-H | Cc1c[c]c(CN)nn1 + [H] | 464 |
| C-H | Cc1[c]cc(CN)nn1 + [H] | 462 |
| C-C | [CH3] + NCc1cc[c]nn1 | 425 |
| N-H | Cc1ccc(C[NH])nn1 + [H] | 417 |
| C-C | Cc1cc[c]nn1 + [CH2]N | 393 |
| C-H | [CH2]c1ccc(CN)nn1 + [H] | 384 |
| C-H | Cc1ccc([CH]N)nn1 + [H] | 322 |
| C-N | [CH2]c1ccc(C)nn1 + [NH2] | 316 |

CC(=O)CC(O)C(F)F:

| bond | radicals formed | bond dissociation enthalpy (kJ/mol) |
| --- | --- | --- |
| C-F | CC(=O)CC(O)[CH]F + [F] | 509 |
| O-H | CC(=O)CC([O])C(F)F + [H] | 460 |
| C-H | CC(=O)CC(O)[C](F)F + [H] | 432 |
| C-O | CC(=O)C[CH]C(F)F + [OH] | 408 |
| C-H | [CH2]C(=O)CC(O)C(F)F + [H] | 403 |
| C-H | CC(=O)[CH]C(O)C(F)F + [H] | 397 |
| C-H | CC(=O)C[C](O)C(F)F + [H] | 391 |
| C-C | CC(=O)C[CH]O + F[CH]F | 380 |
| C-C | [CH3] + O=[C]CC(O)C(F)F | 364 |
| C-C | C[C]=O + [CH2]C(O)C(F)F | 360 |
| C-C | [CH2]C(C)=O + O[CH]C(F)F | 353 |

N#CC(N)C[N+](=O)[O-]:

| bond | radicals formed | bond dissociation enthalpy (kJ/mol) |
| --- | --- | --- |
| C-C | [C]#N + N[CH]C[N+](=O)[O-] | 442 |
| N-H | N#CC([NH])C[N+](=O)[O-] + [H] | 434 |
| C-H | N#CC(N)[CH][N+](=O)[O-] + [H] | 421 |
| C-H | N#C[C](N)C[N+](=O)[O-] + [H] | 339 |
| C-N | N#C[CH]C[N+](=O)[O-] + [NH2] | 332 |
| C-C | N#C[CH]N + [CH2][N+](=O)[O-] | 300 |
| C-N | [CH2]C(N)C#N + O=[N+][O-] | 250 |

CC(=C=O)C(F)(F)F:

| bond | radicals formed | bond dissociation enthalpy (kJ/mol) |
| --- | --- | --- |
| C-F | CC(=C=O)[C](F)F + [F] | 511 |
| C-C | [CH3] + O=C=[C]C(F)(F)F | 412 |
| C-C | C[C]=C=O + F[C](F)F | 409 |
| C-H | [CH2]C(=C=O)C(F)(F)F + [H] | 389 |